**Calculated conformers of C[C@@H](Oc1nnns1)[C@@H]1CC[C@H]2NC[C@@H](B(O)O)[C@H]2C1 (gas phase, atoms numbered as in the SMILES, hydrogens last, machine-learned potential, ±0.1 kcal/mol)**

| conformer | shape | energy above the lowest (kcal/mol) |
| --- | --- | --- |
| 1 | C1-C2-O3-C4 -117°; C2-O3-C4-N5 1°; C1-C2-C9-C10 -180°; C14-C15-B16-O17 -8°; C15-B16-O17-H35 1°; C2 on C9 axial; N13 on C12 axial; C15 on C19 equatorial | 0.00 |
| 2 | C1-C2-O3-C4 -129°; C2-O3-C4-N5 3°; C1-C2-C9-C10 -51°; C14-C15-B16-O17 7°; C15-B16-O17-H35 -1° | 1.92 |
| 3 | C1-C2-O3-C4 -83°; C2-O3-C4-N5 1°; C1-C2-C9-C10 -55°; C14-C15-B16-O17 4°; C15-B16-O17-H35 0°; C2 on C9 axial; N13 on C12 axial; C15 on C19 equatorial | 4.20 |
| 4 | C1-C2-O3-C4 -125°; C2-O3-C4-N5 2°; C1-C2-C9-C10 -59°; C14-C15-B16-O17 13°; C15-B16-O17-H35 -177°; C2 on C9 equatorial; N13 on C12 equatorial; C15 on C19 axial | 5.10 |
| 5 | C1-C2-O3-C4 68°; C2-O3-C4-N5 179°; C1-C2-C9-C10 -168°; C14-C15-B16-O17 179°; C15-B16-O17-H35 179° | 8.50 |